Enthalpies of isomers (computed, gas phase, 298.15 K, ±0.5 kcal/mol)

**C17H27N5O**

isomer: ΔH relative to the lowest isomer listed (kcal/mol)
C1CC[C@H]2NCN[C@@]2(Cc2onc3c2N[C@H]2CCCC[C@H]32)NC1: 2.1
C1CC[C@H]2NCN[C@]2(Cc2onc3c2N[C@H]2CCCC[C@@H]32)NC1: 0.0
C1CC[C@H]2NCN[C@]2(Cc2onc3c2N[C@H]2CCCC[C@H]32)NC1: 1.6
C1CC[C@H]2NCN[C@]2(Cc2onc3c2N[C@@H]2CCCC[C@@H]32)NC1: 4.6

**C10H10N2O**

O/N=C/Cc1ccc2c[nH]cc2c1: 36.1
C/N=C(/CO)c1ccc(C#N)cc1: 14.1
c1nc2c(c3c[nH]cc13)CCCO2: 2.9
N#CCCC(=O)Cc1ccncc1: 3.7
CC(=O)CNc1cccc(C#N)c1: 0.0
C#Cc1cc(CN)nc(C(C)=O)c1: 33.9
N#C[C@](N)(CC=O)c1ccccc1: 7.8
N#CC/C(O)=C/c1ccc(N)cc1: 4.8
C#CCc1cccnc1NC(C)=O: 22.3
CCc1cc(/C=N/O)ccc1C#N: 29.8
NC(=O)[C@H]1C=C(c2ccncc2)C1: 14.5
NCc1ccc(-c2ccncc2)o1: 9.8